Electron affinities of radicals (calculated, isolated molecules, 298.15 K, machine-learned potential, ±0.02 eV)

radical                                      anion                                         electron affinity (eV)
[CH2]C(=O)Nc1ccc2nc(CN)[nH]c2c1              [CH2-]C(=O)Nc1ccc2nc(CN)[nH]c2c1              1.896
NS(=O)(=O)[CH]c1cccs1                        NS(=O)(=O)[CH-]c1cccs1                        2.177
[CH2]S(=O)(=O)c1cc(Cc2ccccc2)[nH]n1          [CH2-]S(=O)(=O)c1cc(Cc2ccccc2)[nH]n1          2.203
[CH2]C(=O)CC=O                               [CH2-]C(=O)CC=O                               2.296
[O]C(=Cc1ccc(Cl)cc1)CC1CC1                   [O-]C(=Cc1ccc(Cl)cc1)CC1CC1                   2.329
CC(=O)[N]c1ccc2nc(CN)[nH]c2c1                CC(=O)[N-]c1ccc2nc(CN)[nH]c2c1                2.567
[CH2]C(=O)N(C(C)=O)C1CCC(C)CC(CO)(C(N)=O)C1  [CH2-]C(=O)N(C(C)=O)C1CCC(C)CC(CO)(C(N)=O)C1  2.679
CC(O)(O)[S]                                  CC(O)(O)[S-]                                  2.758
CC(=O)[CH]C=O                                CC(=O)[CH-]C=O                                2.856
C=CCC1=CC=N[N]1                              C=CCc1ccn[n-]1                                2.931
CC(=O)Nc1ccc2c(c1)[N]C(CN)=N2                CC(=O)Nc1ccc2nc(CN)[n-]c2c1                   3.293
[NH]S(=O)(=O)Cc1cccs1                        [NH-]S(=O)(=O)Cc1cccs1                        3.436
CC(=O)N(C(C)=O)C1CCC(C)CC(CO)(C([NH])=O)C1   CC(=O)N(C(C)=O)C1CCC(C)CC(CO)(C([NH-])=O)C1   3.538
CS(=O)(=O)C1=N[N]C(Cc2ccccc2)=C1             CS(=O)(=O)c1cc(Cc2ccccc2)[n-]n1               3.856
[NH]S(=O)(=O)c1conn1                         [NH-]S(=O)(=O)c1conn1                         3.890
[O]C(=O)c1cccnc1OO                           O=C([O-])c1cccnc1OO                           4.296